Calculated conformers (gas phase, atoms numbered as in the SMILES, hydrogens last, from a machine-learned potential, ±0.4 kJ/mol)

C#CCCC(=O)/C=C(/O)c1cccs1

| conformer | shape | energy above the lowest (kJ/mol) |
| --- | --- | --- |
| 1 | C2-C3-C4-C5 -180°; C3-C4-C5-O6 -1°; C4-C5-C7-C8 -162°; C7-C8-O9-H21 167°; C7-C8-C10-C11 -39° | 0.00 |
| 2 | C2-C3-C4-C5 72°; C3-C4-C5-O6 26°; C4-C5-C7-C8 42°; C7-C8-O9-H21 10°; C7-C8-C10-C11 34° | 3.96 |
| 3 | C2-C3-C4-C5 -68°; C3-C4-C5-O6 -51°; C4-C5-C7-C8 31°; C7-C8-O9-H21 11°; C7-C8-C10-C11 38° | 6.31 |
| 4 | C2-C3-C4-C5 -58°; C3-C4-C5-O6 118°; C4-C5-C7-C8 160°; C7-C8-O9-H21 166°; C7-C8-C10-C11 -43° | 8.56 |

C#CCCC(=O)/C=C(\O)c1cccs1

| conformer | shape | energy above the lowest (kJ/mol) |
| --- | --- | --- |
| 1 | C2-C3-C4-C5 180°; C3-C4-C5-O6 0°; C4-C5-C7-C8 180°; C7-C8-O9-H21 0°; C7-C8-C10-C11 179°; hydrogen bond O9-H···O6 1.64 Å | 0.00 |
| 2 | C2-C3-C4-C5 -180°; C3-C4-C5-O6 -6°; C4-C5-C7-C8 180°; C7-C8-O9-H21 0°; C7-C8-C10-C11 -1°; hydrogen bond O9-H···O6 1.63 Å | 1.53 |
| 3 | C2-C3-C4-C5 -66°; C3-C4-C5-O6 -55°; C4-C5-C7-C8 -179°; C7-C8-O9-H21 0°; C7-C8-C10-C11 -178°; hydrogen bond O9-H···O6 1.61 Å | 2.75 |
| 4 | C2-C3-C4-C5 66°; C3-C4-C5-O6 70°; C4-C5-C7-C8 178°; C7-C8-O9-H21 -1°; C7-C8-C10-C11 -179°; hydrogen bond O9-H···O6 1.62 Å | 3.08 |

C#CCCC(=O)/C=C/O

| conformer | shape | energy above the lowest (kJ/mol) |
| --- | --- | --- |
| 1 | C2-C3-C4-C5 -180°; C3-C4-C5-O6 0°; C4-C5-C7-C8 -179°; C7-C8-O9-H17 0° | 0.00 |
| 2 | C2-C3-C4-C5 180°; C3-C4-C5-O6 0°; C4-C5-C7-C8 0°; C7-C8-O9-H17 0° | 0.18 |
| 3 | C2-C3-C4-C5 -180°; C3-C4-C5-O6 0°; C4-C5-C7-C8 -180°; C7-C8-O9-H17 -180° | 2.31 |
| 4 | C2-C3-C4-C5 -72°; C3-C4-C5-O6 -17°; C4-C5-C7-C8 0°; C7-C8-O9-H17 0° | 4.56 |
| 5 | C2-C3-C4-C5 71°; C3-C4-C5-O6 72°; C4-C5-C7-C8 8°; C7-C8-O9-H17 0° | 5.05 |